**Calculated geometry of ON[C@@H]1CCC[C@H]2NCC[C@@H]12, C8H16N2O (isolated molecules, Å, at the energy minimum)**

Rotational constants (GHz): 1.976, 0.804, 0.705

27
ON[C@@H]1CCC[C@H]2NCC[C@@H]12 C8H16N2O
H -0.12 -1.16 1.87
C 0.24 0.81 1.12
C 0.61 -1.45 -0.77
H 1.36 -0.42 2.45
H 2.82 1.83 2.15
N 1.39 1.71 0.91
C -1.93 0.17 -0.12
H 1.85 -2.24 0.81
H -1.01 0.52 -2.86
N -0.93 -0.31 -2.29
H -0.26 -2.06 -0.50
H 2.38 -0.69 0.19
H -0.41 1.23 1.89
C 0.13 -0.11 -1.31
H -1.98 -0.60 0.66
O 1.90 2.06 2.21
H -0.60 1.77 -0.60
H 1.13 -1.98 -1.57
H -2.67 0.93 0.14
C -2.18 -0.45 -1.51
H 0.97 0.41 -1.78
C -0.52 0.75 -0.21
H -3.00 0.03 -2.04
C 0.74 -0.56 1.56
H -2.44 -1.51 -1.43
H 1.02 2.59 0.57
C 1.50 -1.27 0.46